**Calculated enthalpies of isomers (isolated molecules, 298.15 K)**

C4H6N2O (±0.7 kJ/mol):

| isomer | relative enthalpy (kJ/mol) |
| --- | --- |
| C/C(CC#N)=N\O | 1.8 |
| C/C(CC#N)=N/O | 0.0 |

C11H15NO2S (±1 kJ/mol):

| isomer | relative enthalpy (kJ/mol) |
| --- | --- |
| CS(=O)(=O)C/C=C\c1cccc(CN)c1 | 5.0 |
| CS(=O)(=O)C/C=C/c1cccc(CN)c1 | 0.0 |

C7H12ClNO3 (±0.9 kJ/mol):

| isomer | relative enthalpy (kJ/mol) |
| --- | --- |
| CO[C@H]1C[C@@H](C(N)=O)C[C@@]1(O)Cl | 9.0 |
| CO[C@H]1C[C@H](C(N)=O)C[C@@]1(O)Cl | 3.3 |
| CO[C@H]1C[C@H](C(N)=O)C[C@]1(O)Cl | 1.7 |
| CO[C@H]1C[C@@H](C(N)=O)C[C@]1(O)Cl | 0.0 |

C13H12N6O3 (±1.3 kJ/mol):

| isomer | relative enthalpy (kJ/mol) |
| --- | --- |
| CCc1cc(/C(N)=N\O)cc(C(=O)Nc2nnco2)c1C#N | 24.7 |
| CCc1cc(/C(N)=N/O)cc(C(=O)Nc2nnco2)c1C#N | 0.0 |

C16H20F3N3O2 (±4 kJ/mol):

| isomer | relative enthalpy (kJ/mol) |
| --- | --- |
| CO[C@H]1NC[C@@H]2C[C@H](C#Cc3c[nH]cc3OC(F)(F)F)CC[C@H]2N1 | 116.4 |
| COC(=O)c1c(C(F)(F)F)ccnc1/C=N/[C@H]1CCCCCNC1 | 0.0 |

C7H10BF3N2O3 (±1.1 kJ/mol):

| isomer | relative enthalpy (kJ/mol) |
| --- | --- |
| C=C(NO)[C@]12N[C@H]1C[C@]2(B(O)O)C(F)(F)F | 6.7 |
| C=C(NO)[C@]12N[C@H]1C[C@@]2(B(O)O)C(F)(F)F | 0.0 |

C14H14O3S (±3 kJ/mol):

| isomer | relative enthalpy (kJ/mol) |
| --- | --- |
| C#Cc1c(OCC)cc(OC)c([C@H](S)C#C)c1O | 431.2 |
| COc1ccc(-c2ccc(S(C)(=O)=O)cc2)cc1 | 81.9 |
| O=C(Cc1cccs1)C[C@H](O)Oc1ccccc1 | 63.2 |
| Cc1ccc(COS(=O)(=O)c2ccccc2)cc1 | 44.5 |
| O=C(OCCc1ccccc1)OCc1cccs1 | 20.5 |
| CCOc1ccc2c(S)c(C(=O)OC)ccc2c1 | 0.0 |

C14H11F2N (±1.1 kJ/mol):

| isomer | relative enthalpy (kJ/mol) |
| --- | --- |
| N#Cc1ccc(/C=C/C=C\C=C/C(F)F)cc1 | 16.2 |
| N#Cc1ccc(/C=C/C=C\C=C\C(F)F)cc1 | 8.6 |
| N#Cc1ccc(/C=C/C=C/C=C\C(F)F)cc1 | 8.4 |
| N#Cc1ccc(/C=C/C=C/C=C/C(F)F)cc1 | 0.0 |